**Torsional profiles of Sc1cccs1 (computed, isolated molecules, the rest relaxed at each angle, atoms numbered as in the SMILES, hydrogens last, ±0.4 kJ/mol)**

| H7-S1-C2-C3 angle (degrees) | torsional energy (kJ/mol) |
| --- | --- |
| 0 | 8.5 |
| 15 | 8.1 |
| 30 | 7.0 |
| 45 | 5.3 |
| 60 | 3.3 |
| 75 | 1.5 |
| 90 | 0.4 |
| 105 | 0.0 |
| 120 | 0.5 |
| 135 | 1.8 |
| 150 | 3.8 |
| 165 | 5.8 |
| 180 | 6.7 |
| 195 | 5.8 |
| 210 | 3.8 |
| 225 | 1.8 |
| 240 | 0.5 |
| 255 | 0.0 |
| 270 | 0.4 |
| 285 | 1.5 |
| 300 | 3.3 |
| 315 | 5.3 |
| 330 | 7.0 |
| 345 | 8.1 |